Conformers of CO[C@@H]1CO[C@H](NC(=O)Nc2ccncn2)[C@@H](C)C1, calculated (gas phase, atoms numbered as in the SMILES, hydrogens last, ±0.1 kcal/mol):

conformer	shape	ΔE (kcal/mol)
1	C1-O2-C3-C4 -77°; O5-C6-N7-C8 88°; C6-N7-C8-O9 6°; N7-C8-N10-C11 4°; C8-N10-C11-C12 179°; O2 on C3 equatorial; N7 on C6 axial; C18 on C17 axial; hydrogen bond N7-H···N16 1.90 Å	0.00
2	C1-O2-C3-C4 -79°; O5-C6-N7-C8 156°; C6-N7-C8-O9 5°; N7-C8-N10-C11 2°; C8-N10-C11-C12 180°; O2 on C3 equatorial; N7 on C6 axial; C18 on C17 axial; hydrogen bond N7-H···N16 1.92 Å	1.38
3	C1-O2-C3-C4 -67°; O5-C6-N7-C8 84°; C6-N7-C8-O9 10°; N7-C8-N10-C11 6°; C8-N10-C11-C12 178°; hydrogen bond N7-H···N16 1.93 Å	2.10
4	C1-O2-C3-C4 -68°; O5-C6-N7-C8 82°; C6-N7-C8-O9 12°; N7-C8-N10-C11 9°; C8-N10-C11-C12 174°; hydrogen bond N7-H···N16 1.92 Å	2.12
5	C1-O2-C3-C4 77°; O5-C6-N7-C8 158°; C6-N7-C8-O9 6°; N7-C8-N10-C11 2°; C8-N10-C11-C12 180°; O2 on C3 equatorial; N7 on C6 axial; C18 on C17 axial; hydrogen bond N7-H···N16 1.93 Å	3.67